Tautomers (computed, gas phase, 298.15 K, machine-learned potential, ±0.4 kcal/mol)

tautomer A: tautomer B; ΔH (A to B) (kcal/mol); ΔG (A to B) (kcal/mol); B at equilibrium (%)
COP(C)(=O)OCC=O: COP(C)(=O)OC=CO; 3.1; 3.5; <1
CC(=O)CP(C)(C)=O: CC(O)=CP(C)(C)=O; 1.4; 2.1; 3
CC(=O)CP(C)(C)=O: C=C(O)CP(C)(C)=O; 9.4; 10.2; <1
CP(C)(=O)CC(N)=O: CP(C)(=O)C=C(N)O; 12.1; 12.7; <1
CP(C)(=O)CC(N)=O: CP(C)(=O)CC(=N)O; 12.5; 12.9; <1
CP(C)(=O)CCC(=O)O: CP(C)(=O)CC=C(O)O; 16.9; 16.9; <1
CC(=O)CS(N)(=O)=O: C=C(O)CS(N)(=O)=O; 9.9; 10.6; <1
CC(=O)CS(N)(=O)=O: CC(O)=CS(N)(=O)=O; 4.3; 4.6; <1
NS(=O)(=O)CC(=O)O: NS(=O)(=O)C=C(O)O; 14.5; 14.8; <1